Computed forces (±0.9 kJ/mol/Å), one bond to hydrogen stretched or pressed. Atoms in the order of the SMILES, hydrogens last

molecule	bond	relaxed length (Å)	length (Å)	force on H, away from its neighbour (kJ/mol/Å)	energy above the relaxed shape (kJ/mol)
C=C[C@@H](CO)O/C=C/C1CCC1	C8–H21	1.082	1.299	-404.0	53.5
C#CC/C=C/CC=C	C7–H16	1.085	1.301	-392.7	52.2
N[C@@](O)(CF)C(=O)O	C4–H12	1.090	1.417	-428.9	95.1
COC(=O)[C@@H](Br)CCc1ccc(F)cc1	C11–H25	1.080	0.993	381.3	15.1